Relaxed molecules, calculated positions (Å). Atoms in the order of the SMILES, hydrogens last

## c1csc(-c2cc(C3CCC3)on2)c1

atom x y z
C1 -0.807 -2.824 -4.039
C2 -2.127 -3.044 -3.765
S3 -2.624 -2.270 -2.323
C4 -1.050 -1.630 -2.061
C5 -0.755 -0.801 -0.905
C6 0.486 -0.200 -0.546
C7 0.210 0.456 0.608
C8 1.017 1.283 1.527
C9 1.037 0.934 3.038
C10 1.072 2.447 3.337
C11 0.504 2.692 1.923
O12 -1.087 0.277 0.932
N13 -1.693 -0.521 -0.032
C14 -0.186 -2.008 -3.057
H15 -0.301 -3.225 -4.903
H16 -2.834 -3.622 -4.336
H17 1.428 -0.247 -1.062
H18 2.033 1.343 1.137
H19 1.855 0.314 3.394
H20 0.087 0.493 3.334
H21 0.496 2.810 4.184
H22 2.096 2.809 3.419
H23 0.877 3.537 1.349
H24 -0.584 2.708 1.931
H25 0.851 -1.710 -3.083

Angles: C2–C1–C14 112°, C1–C2–S3 112°, C2–S3–C4 92°, S3–C4–C5 121°, S3–C4–C14 111°, C5–C4–C14 127°, C4–C5–C6 128°, C4–C5–N13 120°, C6–C5–N13 111°, C5–C6–C7 104°, C6–C7–C8 134°, C6–C7–O12 110°, C8–C7–O12 117°, C7–C8–C9 119°, C7–C8–C11 119°, C9–C8–C11 88°, C8–C9–C10 88°, C9–C10–C11 88°, C8–C11–C10 88°, C7–O12–N13 109°, C5–N13–O12 106°, C1–C14–C4 113°

## CC(=O)CCN(C)C(=O)CCF

atom x y z
C1 2.720 -0.595 -1.056
C2 2.012 0.346 -0.126
O3 1.836 0.096 1.049
C4 1.457 1.627 -0.713
C5 0.019 1.414 -1.217
N6 -0.848 0.843 -0.206
C7 -1.164 1.677 0.938
C8 -0.950 -0.516 -0.166
O9 -0.483 -1.228 -1.046
C10 -1.677 -1.115 1.015
C11 -1.724 -2.620 0.898
F12 -2.407 -3.123 2.000
H13 3.047 -1.477 -0.515
H14 3.574 -0.096 -1.515
H15 2.031 -0.889 -1.849
H16 2.067 1.974 -1.548
H17 1.467 2.383 0.071
H18 -0.396 2.374 -1.526
H19 0.012 0.743 -2.071
H20 -2.101 1.370 1.391
H21 -0.374 1.648 1.692
H22 -1.281 2.702 0.592
H23 -1.165 -0.835 1.937
H24 -2.692 -0.721 1.078
H25 -0.726 -3.049 0.892
H26 -2.252 -2.936 0.002

Angles: C1–C2–O3 123°, C1–C2–C4 118°, O3–C2–C4 120°, C2–C4–C5 111°, C4–C5–N6 113°, C5–N6–C7 117°, C5–N6–C8 117°, C7–N6–C8 122°, N6–C8–O9 122°, N6–C8–C10 117°, O9–C8–C10 121°, C8–C10–C11 110°, C10–C11–F12 108°

## C/C(CCl)=N\O

atom x y z
C1 -0.437 -0.907 -0.813
C2 0.012 0.136 0.157
C3 0.344 1.513 -0.307
Cl4 1.723 1.469 -1.453
N5 0.139 -0.048 1.416
O6 -0.208 -1.360 1.764
H7 -0.572 -0.477 -1.802
H8 0.302 -1.704 -0.878
H9 -1.368 -1.357 -0.474
H10 0.628 2.140 0.531
H11 -0.485 1.956 -0.853
H12 -0.078 -1.359 2.714

Angles: C1–C2–C3 121°, C1–C2–N5 125°, C3–C2–N5 115°, C2–C3–Cl4 110°, C2–N5–O6 111°

C2=N5 E: C3 and O6 on opposite sides

## C=CN(C(=O)O)c1ccc(Cl)cc1

atom x y z
C1 -1.603 -2.171 0.086
C2 -1.633 -1.336 -0.953
N3 -0.831 -0.190 -1.074
C4 -0.984 0.600 -2.183
O5 -1.756 0.389 -3.087
O6 -0.151 1.660 -2.147
C7 0.094 0.140 -0.037
C8 1.385 -0.373 -0.076
C9 2.281 -0.076 0.943
C10 1.865 0.730 1.994
Cl11 2.975 1.104 3.267
C12 0.574 1.242 2.046
C13 -0.314 0.938 1.024
H14 -0.947 -2.027 0.931
H15 -2.260 -3.025 0.086
H16 -2.287 -1.474 -1.799
H17 -0.331 2.147 -2.958
H18 1.684 -1.000 -0.904
H19 3.289 -0.462 0.927
H20 0.275 1.866 2.874
H21 -1.325 1.320 1.042

Angles: C1–C2–N3 124°, C2–N3–C4 118°, C2–N3–C7 120°, C4–N3–C7 122°, N3–C4–O5 125°, N3–C4–O6 111°, O5–C4–O6 124°, N3–C7–C8 120°, N3–C7–C13 120°, C8–C7–C13 120°, C7–C8–C9 120°, C8–C9–C10 119°, C9–C10–Cl11 119°, C9–C10–C12 121°, Cl11–C10–C12 119°, C10–C12–C13 119°, C7–C13–C12 120°

## N#C[C@@H](CCc1ccccc1)CC(=O)O

atom x y z
N1 2.577 -2.175 -2.242
C2 1.497 -1.795 -2.078
C3 0.139 -1.281 -1.866
C4 0.127 -0.286 -0.701
C5 0.507 -0.928 0.631
C6 0.481 0.077 1.749
C7 1.639 0.763 2.116
C8 1.606 1.730 3.115
C9 0.410 2.025 3.761
C10 -0.750 1.345 3.403
C11 -0.712 0.380 2.405
C12 -0.378 -0.660 -3.162
C13 -1.865 -0.434 -3.110
O14 -2.615 -0.897 -2.291
O15 -2.279 0.344 -4.126
H16 -0.499 -2.129 -1.612
H17 -0.877 0.133 -0.625
H18 0.812 0.535 -0.922
H19 -0.191 -1.740 0.846
H20 1.503 -1.368 0.553
H21 2.572 0.532 1.619
H22 2.513 2.248 3.391
H23 0.383 2.774 4.539
H24 -1.682 1.565 3.905
H25 -1.618 -0.149 2.133
H26 -0.183 -1.311 -4.015
H27 0.119 0.287 -3.374
H28 -3.238 0.416 -4.045

Angles: N1–C2–C3 179°, C2–C3–C4 110°, C2–C3–C12 109°, C4–C3–C12 112°, C3–C4–C5 113°, C4–C5–C6 111°, C5–C6–C7 121°, C5–C6–C11 121°, C7–C6–C11 119°, C6–C7–C8 121°, C7–C8–C9 120°, C8–C9–C10 120°, C9–C10–C11 120°, C6–C11–C10 121°, C3–C12–C13 111°, C12–C13–O14 126°, C12–C13–O15 111°, O14–C13–O15 123°

C3 [C@@H]: H16, C4, C12 clockwise seen from C2

## NBCC=O

atom x y z
N1 -0.397 -1.505 -0.445
B2 -0.812 -0.203 -0.667
C3 0.056 1.019 -0.121
C4 0.867 0.636 1.068
O5 1.798 -0.141 1.029
H6 0.457 -1.719 0.046
H7 -0.887 -2.302 -0.804
H8 -1.806 -0.008 -1.295
H9 -0.565 1.887 0.091
H10 0.735 1.279 -0.939
H11 0.554 1.060 2.037

Angles: N1–B2–C3 120°, B2–C3–C4 112°, C3–C4–O5 124°

## N#Cc1ccc(C/C(CN)=N\O)cc1

atom x y z
N1 -2.758 -2.448 4.318
C2 -2.248 -2.066 3.351
C3 -1.615 -1.592 2.154
C4 -2.320 -0.775 1.271
C5 -1.702 -0.325 0.112
C6 -0.387 -0.681 -0.182
C7 0.288 -0.181 -1.435
C8 1.342 0.836 -1.098
C9 0.909 2.235 -0.771
N10 0.193 2.813 -1.909
N11 2.600 0.618 -1.046
O12 2.918 -0.725 -1.321
C13 0.311 -1.495 0.714
C14 -0.295 -1.953 1.874
H15 -3.340 -0.499 1.494
H16 -2.247 0.308 -0.576
H17 -0.445 0.305 -2.077
H18 0.741 -1.010 -1.974
H19 0.213 2.189 0.069
H20 1.788 2.798 -0.451
H21 0.846 3.033 -2.649
H22 -0.247 3.682 -1.638
H23 3.876 -0.712 -1.285
H24 1.334 -1.767 0.493
H25 0.244 -2.586 2.563

Angles: N1–C2–C3 180°, C2–C3–C4 120°, C2–C3–C14 120°, C4–C3–C14 120°, C3–C4–C5 120°, C4–C5–C6 121°, C5–C6–C7 121°, C5–C6–C13 119°, C7–C6–C13 120°, C6–C7–C8 111°, C7–C8–C9 119°, C7–C8–N11 126°, C9–C8–N11 116°, C8–C9–N10 110°, C8–N11–O12 112°, C6–C13–C14 121°, C3–C14–C13 120°

C8=N11 E: C9 and O12 on opposite sides

## CC(C)CO/C=C/F

atom x y z
C1 1.126 1.005 -1.446
C2 -0.064 0.084 -1.221
C3 -1.348 0.703 -1.758
C4 -0.240 -0.230 0.249
O5 0.918 -0.906 0.716
C6 0.907 -1.247 2.024
C7 -0.066 -1.011 2.901
F8 0.096 -1.427 4.176
H9 2.044 0.564 -1.062
H10 1.260 1.211 -2.508
H11 0.968 1.957 -0.936
H12 0.116 -0.863 -1.736
H13 -2.204 0.043 -1.614
H14 -1.561 1.646 -1.250
H15 -1.259 0.912 -2.822
H16 -0.376 0.696 0.821
H17 -1.118 -0.865 0.409
H18 1.805 -1.763 2.329
H19 -1.003 -0.512 2.731

Angles: C1–C2–C3 111°, C1–C2–C4 111°, C3–C2–C4 109°, C2–C4–O5 109°, C4–O5–C6 116°, O5–C6–C7 127°, C6–C7–F8 119°

C6=C7 E: O5 and F8 on opposite sides